Computed bond lengths and angles of O=C(C1CCCC1)[C@@H]1CCN[C@H]2CCOC[C@H]21 (gas phase, atoms numbered as in the SMILES, hydrogens last)

| bond | length (Å) |
| --- | --- |
| O1=C2 | 1.214 |
| C2-C3 | 1.517 |
| C3-C4 | 1.556 |
| C4-C5 | 1.526 |
| C5-C6 | 1.525 |
| C6-C7 | 1.535 |
| C2-C8 | 1.519 |
| C8-C9 | 1.542 |
| C9-C10 | 1.525 |
| C10-N11 | 1.457 |
| N11-C12 | 1.463 |
| C12-C13 | 1.524 |
| C13-C14 | 1.518 |
| C14-O15 | 1.418 |
| O15-C16 | 1.413 |
| C16-C17 | 1.525 |
| C7-C3 | 1.543 |
| C17-C8 | 1.533 |
| C17-C12 | 1.542 |

| angle | value (degrees) |
| --- | --- |
| O1-C2-C3 | 121.8 |
| O1-C2-C8 | 122.3 |
| C3-C2-C8 | 115.9 |
| C2-C3-C4 | 107.0 |
| C2-C3-C7 | 113.2 |
| C4-C3-C7 | 105.3 |
| C3-C4-C5 | 103.9 |
| C4-C5-C6 | 102.5 |
| C5-C6-C7 | 103.4 |
| C6-C7-C3 | 106.0 |
| C2-C8-C9 | 108.8 |
| C2-C8-C17 | 112.7 |
| C9-C8-C17 | 112.1 |
| C8-C9-C10 | 111.3 |